## Calculated conformers (gas phase, atoms numbered as in the SMILES, hydrogens last, machine-learned potential, ±0.4 kJ/mol)

### CC(C)[C@@H]1CSC[C@H]1F

| conformer | shape | ΔE (kJ/mol) |
| --- | --- | --- |
| 1 | C1-C2-C4-C5 -71° | 0.00 |
| 2 | C1-C2-C4-C5 63° | 2.50 |
| 3 | C1-C2-C4-C5 -158° | 5.08 |
| 4 | C1-C2-C4-C5 53° | 8.08 |
| 5 | C1-C2-C4-C5 -171° | 8.10 |

### CC(C)[C@@H]1CSCO1

| conformer | shape | ΔE (kJ/mol) |
| --- | --- | --- |
| 1 | C1-C2-C4-C5 -58° | 0.00 |
| 2 | C1-C2-C4-C5 -62° | 3.45 |
| 3 | C1-C2-C4-C5 -171° | 3.96 |
| 4 | C1-C2-C4-C5 56° | 15.17 |
| 5 | C1-C2-C4-C5 -74° | 17.03 |

### CC(C)[C@@H]1Cc2c(CCC[C@@H]3[C@@H](F)[N@@]3B(O)O)ccnc2S1

| conformer | shape | ΔE (kJ/mol) |
| --- | --- | --- |
| 1 | C1-C2-C4-C5 57°; C6-C7-C8-C9 -130°; C7-C8-C9-C10 178°; C8-C9-C10-C11 -81°; C9-C10-C11-C12 148° | 0.00 |
| 2 | C1-C2-C4-C5 -175°; C6-C7-C8-C9 -122°; C7-C8-C9-C10 58°; C8-C9-C10-C11 59°; C9-C10-C11-C12 134° | 1.92 |
| 3 | C1-C2-C4-C5 -59°; C6-C7-C8-C9 -178°; C7-C8-C9-C10 180°; C8-C9-C10-C11 -179°; C9-C10-C11-C12 -93° | 6.46 |
| 4 | C1-C2-C4-C5 -180°; C6-C7-C8-C9 80°; C7-C8-C9-C10 -178°; C8-C9-C10-C11 -176°; C9-C10-C11-C12 144° | 16.96 |
| 5 | C1-C2-C4-C5 -68°; C6-C7-C8-C9 -101°; C7-C8-C9-C10 64°; C8-C9-C10-C11 176°; C9-C10-C11-C12 27° | 22.92 |

### CC(C)[C@@H]1Cc2c(CCC[C@@H]3[C@H](F)[N@@]3B(O)O)ccnc2S1

| conformer | shape | ΔE (kJ/mol) |
| --- | --- | --- |
| 1 | C1-C2-C4-C5 51°; C6-C7-C8-C9 74°; C7-C8-C9-C10 171°; C8-C9-C10-C11 56°; C9-C10-C11-C12 133° | 0.00 |
| 2 | C1-C2-C4-C5 60°; C6-C7-C8-C9 81°; C7-C8-C9-C10 -177°; C8-C9-C10-C11 70°; C9-C10-C11-C12 80° | 20.33 |
| 3 | C1-C2-C4-C5 -180°; C6-C7-C8-C9 80°; C7-C8-C9-C10 -179°; C8-C9-C10-C11 -176°; C9-C10-C11-C12 143° | 20.42 |
| 4 | C1-C2-C4-C5 -72°; C6-C7-C8-C9 104°; C7-C8-C9-C10 -60°; C8-C9-C10-C11 -178°; C9-C10-C11-C12 67° | 26.82 |
| 5 | C1-C2-C4-C5 59°; C6-C7-C8-C9 74°; C7-C8-C9-C10 61°; C8-C9-C10-C11 -176°; C9-C10-C11-C12 56° | 29.04 |

### CC(C)[C@@H]1Cc2c(cccc2C(F)(F)F)CCN1

| conformer | shape | ΔE (kJ/mol) |
| --- | --- | --- |
| 1 | C1-C2-C4-C5 55°; C10-C11-C12-F13 120° | 0.00 |
| 2 | C1-C2-C4-C5 -174°; C10-C11-C12-F13 117° | 0.37 |
| 3 | C1-C2-C4-C5 -171°; C10-C11-C12-F13 118° | 2.73 |
| 4 | C1-C2-C4-C5 57°; C10-C11-C12-F13 -120° | 4.83 |
| 5 | C1-C2-C4-C5 177°; C10-C11-C12-F13 0° | 7.57 |

### CC(C)[C@@H]1Cc2cc[nH]c2N([C@@H](C)Cl)C[C@@H]1C

| conformer | shape | ΔE (kJ/mol) |
| --- | --- | --- |
| 1 | C1-C2-C4-C5 -70°; C10-N11-C12-C13 -49° | 0.00 |
| 2 | C1-C2-C4-C5 38°; C10-N11-C12-C13 -49° | 5.02 |
| 3 | C1-C2-C4-C5 -61°; C10-N11-C12-C13 164° | 8.67 |
| 4 | C1-C2-C4-C5 -58°; C10-N11-C12-C13 162° | 11.81 |